# Computed bonds broken and formed (gas phase, 298.15 K, bond dissociation enthalpies in kJ/mol, from a machine-learned potential, ±2 kJ/mol)

C=CNC(C=C)c1ccc(F)cc1 + N (ammonia) -> C=CNN + C=CCc1ccc(F)cc1
Broken: N-C in C=CNC(C=C)c1ccc(F)cc1 212.0, N-H in N (ammonia) 448.6
Formed: N-N in C=CNN 224.7, C-H in C=CCc1ccc(F)cc1 328.1
ΔH = 660.6 - 552.8 = 107.8 kJ/mol